Bond strengths (calculated, isolated molecules, 298.15 K, from a machine-learned potential, ±0.03 eV)

CC(=O)NCC(S)C(=O)NCc1ccccc1:

bond: radicals formed, bond dissociation enthalpy (eV)
- C-C: [CH3] + O=[C]NCC(S)C(=O)NCc1ccccc1, 3.929
- C-N: C[C]=O + [NH]CC(S)C(=O)NCc1ccccc1, 4.362
- C-N: CC([NH])=O + [CH2]C(S)C(=O)NCc1ccccc1, 4.349
- C-C: [CH2]NC(C)=O + O=C([CH]S)NCc1ccccc1, 3.204
- C-S: CC(=O)NC[CH]C(=O)NCc1ccccc1 + [SH], 3.170
- C-C: CC(=O)NC[CH]S + O=[C]NCc1ccccc1, 3.700
- C-N: CC(=O)NCC(S)[C]=O + [NH]Cc1ccccc1, 4.449
- C-N: CC(=O)NCC(S)C([NH])=O + [CH2]c1ccccc1, 3.789
- C-C: [CH2]NC(=O)C(S)CNC(C)=O + [c]1ccccc1, 4.244
- C-H: [CH2]C(=O)NCC(S)C(=O)NCc1ccccc1 + [H], 4.268
- N-H: CC(=O)[N]CC(S)C(=O)NCc1ccccc1 + [H], 4.805
- C-H: CC(=O)N[CH]C(S)C(=O)NCc1ccccc1 + [H], 4.173
- C-H: CC(=O)NC[C](S)C(=O)NCc1ccccc1 + [H], 3.839
- S-H: CC(=O)NCC([S])C(=O)NCc1ccccc1 + [H], 3.790
- N-H: CC(=O)NCC(S)C(=O)[N]Cc1ccccc1 + [H], 4.793
- C-H: CC(=O)NCC(S)C(=O)N[CH]c1ccccc1 + [H], 3.637
- C-H: CC(=O)NCC(S)C(=O)NCc1[c]cccc1 + [H], 4.880
- C-H: CC(=O)NCC(S)C(=O)NCc1c[c]ccc1 + [H], 4.887
- C-H: CC(=O)NCC(S)C(=O)NCc1cc[c]cc1 + [H], 4.896

CC(=O)NCNC(=O)C(CC1CC1)C(C)(C)C:

- C-C: [CH3] + CC(C)(C)C(CC1CC1)C(=O)NCN[C]=O, 3.890
- C-N: C[C]=O + CC(C)(C)C(CC1CC1)C(=O)NC[NH], 4.317
- C-N: CC([NH])=O + [CH2]NC(=O)C(CC1CC1)C(C)(C)C, 4.085
- C-N: [CH2]NC(C)=O + CC(C)(C)C(CC1CC1)C([NH])=O, 4.138
- C-N: CC(=O)NC[NH] + CC(C)(C)C([C]=O)CC1CC1, 4.358
- C-C: CC(=O)NCN[C]=O + CC(C)(C)[CH]CC1CC1, 3.866
- C-C: CC(=O)NCNC(=O)[CH]C(C)(C)C + [CH2]C1CC1, 3.537
- C-C: [CH2]C(C(=O)NCNC(C)=O)C(C)(C)C + [CH]1CC1, 4.298
- C-C: CC(=O)NCNC(=O)[CH]CC1CC1 + C[C](C)C, 3.499
- C-C: C[C](C)C(CC1CC1)C(=O)NCNC(C)=O + [CH3], 3.729
- C-H: [CH2]C(=O)NCNC(=O)C(CC1CC1)C(C)(C)C + [H], 4.261
- N-H: CC(=O)[N]CNC(=O)C(CC1CC1)C(C)(C)C + [H], 4.782
- C-H: CC(=O)N[CH]NC(=O)C(CC1CC1)C(C)(C)C + [H], 4.015
- N-H: CC(=O)NC[N]C(=O)C(CC1CC1)C(C)(C)C + [H], 4.795
- C-H: CC(=O)NCNC(=O)[C](CC1CC1)C(C)(C)C + [H], 4.183
- C-H: CC(=O)NCNC(=O)C([CH]C1CC1)C(C)(C)C + [H], 4.234
- C-H: CC(=O)NCNC(=O)C(C[C]1CC1)C(C)(C)C + [H], 4.575
- C-H: CC(=O)NCNC(=O)C(CC1[CH]C1)C(C)(C)C + [H], 4.703
- C-H: [CH2]C(C)(C)C(CC1CC1)C(=O)NCNC(C)=O + [H], 4.415

CC(=O)NCNC(=O)C(CC1CC1)C(N)=O:

- C-C: [CH3] + NC(=O)C(CC1CC1)C(=O)NCN[C]=O, 3.871
- C-N: C[C]=O + [NH]CNC(=O)C(CC1CC1)C(N)=O, 4.311
- C-N: CC([NH])=O + [CH2]NC(=O)C(CC1CC1)C(N)=O, 4.015
- C-N: [CH2]NC(C)=O + [NH]C(=O)C(CC1CC1)C(N)=O, 4.197
- C-N: CC(=O)NC[NH] + NC(=O)C([C]=O)CC1CC1, 4.415
- C-C: CC(=O)NCN[C]=O + NC(=O)[CH]CC1CC1, 3.669
- C-C: CC(=O)NCNC(=O)[CH]C(N)=O + [CH2]C1CC1, 3.454
- C-C: [CH2]C(C(N)=O)C(=O)NCNC(C)=O + [CH]1CC1, 4.370
- C-C: CC(=O)NCNC(=O)[CH]CC1CC1 + N[C]=O, 3.600
- C-N: CC(=O)NCNC(=O)C([C]=O)CC1CC1 + [NH2], 4.455
- C-H: [CH2]C(=O)NCNC(=O)C(CC1CC1)C(N)=O + [H], 4.272
- N-H: CC(=O)[N]CNC(=O)C(CC1CC1)C(N)=O + [H], 4.769
- C-H: CC(=O)N[CH]NC(=O)C(CC1CC1)C(N)=O + [H], 4.092
- N-H: CC(=O)NC[N]C(=O)C(CC1CC1)C(N)=O + [H], 4.803
- C-H: CC(=O)NCNC(=O)[C](CC1CC1)C(N)=O + [H], 3.849
- C-H: CC(=O)NCNC(=O)C([CH]C1CC1)C(N)=O + [H], 4.232
- C-H: CC(=O)NCNC(=O)C(C[C]1CC1)C(N)=O + [H], 4.599
- C-H: CC(=O)NCNC(=O)C(CC1[CH]C1)C(N)=O + [H], 4.711
- N-H: CC(=O)NCNC(=O)C(CC1CC1)C([NH])=O + [H], 4.967

CC(=O)NCNC(=O)C(CCO)N(C)C:

- C-C: [CH3] + CN(C)C(CCO)C(=O)NCN[C]=O, 3.876
- C-N: C[C]=O + CN(C)C(CCO)C(=O)NC[NH], 4.304
- C-N: CC([NH])=O + [CH2]NC(=O)C(CCO)N(C)C, 3.938
- C-N: [CH2]NC(C)=O + CN(C)C(CCO)C([NH])=O, 4.139
- C-N: CC(=O)NC[NH] + CN(C)C([C]=O)CCO, 4.261
- C-C: CC(=O)NCN[C]=O + CN(C)[CH]CCO, 3.493
- C-C: CC(=O)NCNC(=O)[CH]N(C)C + [CH2]CO, 3.402
- C-C: [CH2]C(C(=O)NCNC(C)=O)N(C)C + [CH2]O, 3.767
- C-O: [CH2]CC(C(=O)NCNC(C)=O)N(C)C + [OH], 4.111
- C-N: CC(=O)NCNC(=O)[CH]CCO + C[N]C, 3.173
- C-N: C[N]C(CCO)C(=O)NCNC(C)=O + [CH3], 3.318
- C-H: [CH2]C(=O)NCNC(=O)C(CCO)N(C)C + [H], 4.287
- N-H: CC(=O)[N]CNC(=O)C(CCO)N(C)C + [H], 4.776
- C-H: CC(=O)N[CH]NC(=O)C(CCO)N(C)C + [H], 3.985
- N-H: CC(=O)NC[N]C(=O)C(CCO)N(C)C + [H], 4.786
- C-H: CC(=O)NCNC(=O)[C](CCO)N(C)C + [H], 3.754
- C-H: CC(=O)NCNC(=O)C([CH]CO)N(C)C + [H], 4.156
- C-H: CC(=O)NCNC(=O)C(C[CH]O)N(C)C + [H], 4.065
- O-H: CC(=O)NCNC(=O)C(CC[O])N(C)C + [H], 4.624
- C-H: [CH2]N(C)C(CCO)C(=O)NCNC(C)=O + [H], 3.987